Bond dissociation enthalpies (computed, gas phase, 298.15 K, machine-learned potential, ±0.4 kcal/mol):

**COC=CC(=O)O**

| bond | radicals formed | bond dissociation enthalpy (kcal/mol) |
| --- | --- | --- |
| C-O | methyl radical, [CH3] + [O]C=CC(=O)O | 67.3 |
| C-O | methoxy radical, C[O] + [CH]=CC(=O)O | 104.9 |
| C-C | [CH]=COC + O=[C]O | 108.5 |
| C-O | COC=C[C]=O + hydroxyl radical, [OH] | 107.9 |
| C-H | [CH2]OC=CC(=O)O + hydrogen atom, [H] | 99.5 |
| C-H | CO[C]=CC(=O)O + hydrogen atom, [H] | 112.0 |
| C-H | COC=[C]C(=O)O + hydrogen atom, [H] | 114.2 |
| O-H | COC=CC([O])=O + hydrogen atom, [H] | 109.5 |

**COC=CC(C)(C)C**

| bond | radicals formed | bond dissociation enthalpy (kcal/mol) |
| --- | --- | --- |
| C-O | methyl radical, [CH3] + CC(C)(C)C=C[O] | 61.1 |
| C-O | methoxy radical, C[O] + [CH]=CC(C)(C)C | 99.3 |
| C-C | [CH]=COC + tert-butyl radical, C[C](C)C | 98.0 |
| C-C | COC=C[C](C)C + methyl radical, [CH3] | 73.8 |
| C-H | [CH2]OC=CC(C)(C)C + hydrogen atom, [H] | 98.0 |
| C-H | CO[C]=CC(C)(C)C + hydrogen atom, [H] | 108.9 |
| C-H | COC=[C]C(C)(C)C + hydrogen atom, [H] | 109.3 |
| C-H | [CH2]C(C)(C)C=COC + hydrogen atom, [H] | 102.3 |

**COC=CC(C)C**

| bond | radicals formed | bond dissociation enthalpy (kcal/mol) |
| --- | --- | --- |
| C-O | methyl radical, [CH3] + CC(C)C=C[O] | 60.6 |
| C-O | methoxy radical, C[O] + [CH]=CC(C)C | 100.1 |
| C-C | [CH]=COC + isopropyl radical, C[CH]C | 99.7 |
| C-C | C[CH]C=COC + methyl radical, [CH3] | 74.9 |
| C-H | [CH2]OC=CC(C)C + hydrogen atom, [H] | 98.1 |
| C-H | CO[C]=CC(C)C + hydrogen atom, [H] | 109.6 |
| C-H | COC=[C]C(C)C + hydrogen atom, [H] | 109.9 |
| C-H | COC=C[C](C)C + hydrogen atom, [H] | 84.1 |
| C-H | [CH2]C(C)C=COC + hydrogen atom, [H] | 101.8 |

**COC=CC(N)=O**

| bond | radicals formed | bond dissociation enthalpy (kcal/mol) |
| --- | --- | --- |
| C-O | methyl radical, [CH3] + NC(=O)C=C[O] | 62.9 |
| C-O | methoxy radical, C[O] + [CH]=CC(N)=O | 102.7 |
| C-C | [CH]=COC + N[C]=O | 102.1 |
| C-N | COC=C[C]=O + amino radical, [NH2] | 96.3 |
| C-H | [CH2]OC=CC(N)=O + hydrogen atom, [H] | 99.1 |
| C-H | CO[C]=CC(N)=O + hydrogen atom, [H] | 110.1 |
| C-H | COC=[C]C(N)=O + hydrogen atom, [H] | 111.9 |
| N-H | COC=CC([NH])=O + hydrogen atom, [H] | 110.3 |

**COC=CCC(=O)O**

| bond | radicals formed | bond dissociation enthalpy (kcal/mol) |
| --- | --- | --- |
| C-O | methyl radical, [CH3] + [O]C=CCC(=O)O | 60.8 |
| C-O | methoxy radical, C[O] + [CH]=CCC(=O)O | 100.8 |
| C-C | [CH]=COC + [CH2]C(=O)O | 97.5 |
| C-C | [CH2]C=COC + O=[C]O | 77.4 |
| C-O | COC=CC[C]=O + hydroxyl radical, [OH] | 109.0 |
| C-H | [CH2]OC=CCC(=O)O + hydrogen atom, [H] | 97.9 |
| C-H | CO[C]=CCC(=O)O + hydrogen atom, [H] | 109.7 |
| C-H | COC=[C]CC(=O)O + hydrogen atom, [H] | 111.5 |
| C-H | COC=C[CH]C(=O)O + hydrogen atom, [H] | 79.6 |
| O-H | COC=CCC([O])=O + hydrogen atom, [H] | 109.2 |

**COC=CCN**

| bond | radicals formed | bond dissociation enthalpy (kcal/mol) |
| --- | --- | --- |
| C-O | methyl radical, [CH3] + NCC=C[O] | 61.3 |
| C-O | methoxy radical, C[O] + [CH]=CCN | 100.7 |
| C-C | [CH]=COC + [CH2]N | 94.4 |
| C-N | [CH2]C=COC + amino radical, [NH2] | 70.7 |
| C-H | [CH2]OC=CCN + hydrogen atom, [H] | 98.3 |
| C-H | CO[C]=CCN + hydrogen atom, [H] | 109.8 |
| C-H | COC=[C]CN + hydrogen atom, [H] | 110.4 |
| C-H | COC=C[CH]N + hydrogen atom, [H] | 80.0 |
| N-H | COC=CC[NH] + hydrogen atom, [H] | 100.8 |